Electron affinities of radicals, calculated (isolated molecules, 298.15 K, from a machine-learned potential, ±0.5 kcal/mol)

| radical | anion | electron affinity (kcal/mol) |
| --- | --- | --- |
| [CH2]C(=O)NCC=CCO | [CH2-]C(=O)NCC=CCO | 45.3 |
| CC(=O)[N]CC=CCO | CC(=O)[N-]CC=CCO | 72.4 |
| COCOC([O])c1ncn[nH]1 | COCOC([O-])c1ncn[nH]1 | 78.1 |
| COCOC(O)C1=NC=N[N]1 | COCOC(O)c1ncn[n-]1 | 88.9 |
| [CH2]C(=O)COC=C[Si](C)(C)C | [CH2-]C(=O)COC=C[Si](C)(C)C | 50.2 |
| CC(=O)[CH]OC=C[Si](C)(C)C | CC(=O)[CH-]OC=C[Si](C)(C)C | 42.5 |